## Conformers (calculated, isolated molecules, atoms numbered as in the SMILES, hydrogens last, ±0.4 kJ/mol)

### CC(C)Oc1ccc(Oc2nsc(F)c2C#N)cc1S

conformer: shape | ΔE (kJ/mol)
- 1: C1-C2-O4-C5 162°; C2-O4-C5-C6 -5°; C7-C8-O9-C10 116°; C8-O9-C10-N11 0°; C18-C19-S20-H31 -177° | 0.00
- 2: C1-C2-O4-C5 77°; C2-O4-C5-C6 4°; C7-C8-O9-C10 78°; C8-O9-C10-N11 0°; C18-C19-S20-H31 178° | 0.22
- 3: C1-C2-O4-C5 -162°; C2-O4-C5-C6 4°; C7-C8-O9-C10 69°; C8-O9-C10-N11 1°; C18-C19-S20-H31 180° | 0.46
- 4: C1-C2-O4-C5 -174°; C2-O4-C5-C6 58°; C7-C8-O9-C10 -75°; C8-O9-C10-N11 0°; C18-C19-S20-H31 174° | 3.10
- 5: C1-C2-O4-C5 172°; C2-O4-C5-C6 -22°; C7-C8-O9-C10 116°; C8-O9-C10-N11 155°; C18-C19-S20-H31 179° | 5.43

### CC(C)Oc1ccc[nH]1

- 1: C1-C2-O4-C5 78°; C2-O4-C5-C6 4° | 0.00
- 2: C1-C2-O4-C5 164°; C2-O4-C5-C6 93° | 6.92
- 3: C1-C2-O4-C5 -65°; C2-O4-C5-C6 0° | 13.54
- 4: C1-C2-O4-C5 66°; C2-O4-C5-C6 179° | 32.40